# Calculated vibrations (gas phase, harmonic)

## O=C(Nc1nnon1)[C@@H](Cl)[C@H](/C=N/O)Nc1cccc2c1SCC2, C13H13ClN6O3S

Harmonic vibrations (cm^-1): 25, 34, 46, 52, 68, 82, 95, 101, 117, 134, 141, 148, 165, 184, 203, 228, 250, 266, 290, 334, 359, 368, 396, 411, 416, 449, 468, 504, 510, 531, 546, 560, 570, 595, 620, 630, 644, 694, 716, 739, 755, 763, 775, 782, 810, 826, 858, 871, 891, 892, 915, 949, 962, 977, 996, 996, 1008, 1021, 1053, 1070, 1098, 1117, 1125, 1151, 1159, 1189, 1204, 1213, 1236, 1255, 1274, 1284, 1302, 1306, 1317, 1323, 1340, 1348, 1394, 1436, 1445, 1457, 1477, 1490, 1513, 1549, 1575, 1630, 1634, 1642, 1702, 1786, 3041, 3042, 3070, 3101, 3132, 3142, 3143, 3186, 3202, 3217, 3576, 3578, 3836
Zero-point energy: 168.8 kcal/mol
Entropy at 298.15 K (vibrations below 60 cm^-1 counted as 60): 643.9 J/(mol K)
Rotational constants (GHz): 0.299, 0.186, 0.168

## O=C(Nc1nnon1)[C@@H](Cl)[C@H](/C=N\O)Nc1cccc2c1SCC2, C13H13ClN6O3S

Harmonic vibrations (cm^-1): 12, 26, 39, 50, 65, 70, 84, 88, 106, 121, 152, 156, 164, 199, 201, 217, 251, 278, 318, 348, 359, 382, 395, 427, 444, 470, 480, 501, 510, 534, 560, 585, 595, 602, 633, 648, 690, 704, 722, 727, 742, 747, 765, 786, 793, 819, 837, 869, 886, 891, 922, 939, 942, 973, 981, 999, 1003, 1019, 1048, 1066, 1100, 1111, 1122, 1155, 1171, 1186, 1202, 1217, 1250, 1255, 1263, 1296, 1308, 1320, 1325, 1330, 1342, 1353, 1360, 1388, 1450, 1477, 1484, 1490, 1505, 1513, 1551, 1633, 1642, 1649, 1708, 1775, 3031, 3072, 3099, 3108, 3133, 3143, 3183, 3195, 3205, 3207, 3530, 3578, 3842
Zero-point energy: 169.0 kcal/mol
Entropy at 298.15 K (vibrations below 60 cm^-1 counted as 60): 646.0 J/(mol K)
Rotational constants (GHz): 0.275, 0.193, 0.144

## CSC/C=N\CNC(C)=O, C6H12N2OS

Harmonic vibrations (cm^-1): 20, 36, 49, 74, 85, 100, 181, 200, 230, 283, 374, 386, 430, 477, 559, 569, 626, 661, 713, 761, 867, 876, 942, 957, 981, 1008, 1019, 1059, 1067, 1112, 1143, 1209, 1245, 1277, 1307, 1357, 1398, 1408, 1420, 1470, 1478, 1480, 1493, 1495, 1513, 1551, 1703, 1747, 3039, 3060, 3075, 3082, 3104, 3126, 3129, 3142, 3146, 3153, 3158, 3649
Zero-point energy: 114.7 kcal/mol
Entropy at 298.15 K (vibrations below 60 cm^-1 counted as 60): 466.8 J/(mol K)
Rotational constants (GHz): 2.505, 0.527, 0.497

## CO[C@@H]1C[N@@]1N(C)C, C5H12N2O

Harmonic vibrations (cm^-1): 81, 136, 141, 193, 237, 260, 284, 326, 374, 453, 480, 504, 546, 807, 832, 916, 948, 1024, 1050, 1058, 1110, 1112, 1120, 1158, 1174, 1185, 1207, 1250, 1264, 1275, 1280, 1404, 1434, 1459, 1470, 1485, 1497, 1499, 1500, 1502, 1517, 1522, 2986, 2991, 3009, 3080, 3091, 3094, 3123, 3131, 3135, 3143, 3151, 3248
Zero-point energy: 110.4 kcal/mol
Entropy at 298.15 K (vibrations below 60 cm^-1 counted as 60): 384.2 J/(mol K)
Rotational constants (GHz): 3.728, 1.420, 1.113